Geometry (calculated, isolated molecules, Å, at the energy minimum)

37
C10H18BClN2O4Si
H -2.70 -1.94 -0.57
C 1.22 -1.91 0.34
H 2.10 -1.38 -0.05
H -2.21 6.02 0.81
O -1.01 4.43 0.57
C -2.34 4.97 0.59
H 0.30 -2.32 2.27
H -2.72 0.55 -0.31
Cl -1.60 -1.29 -3.27
H -0.21 0.50 -4.16
O 2.28 -0.43 -2.45
H 2.28 -1.30 4.21
H 1.52 1.03 0.06
C -1.82 1.12 -0.14
H -2.94 4.49 1.36
C -0.56 0.51 -0.17
H 1.36 -2.96 0.08
O 0.70 0.57 -3.87
C 1.15 -1.77 1.86
C -1.81 -2.27 -0.05
C 2.42 -2.27 2.53
H -1.67 -3.33 -0.28
Si -0.30 -1.30 -0.54
H 0.35 -2.46 -2.63
O 2.35 -2.22 3.95
H 3.28 -1.71 2.16
C 0.50 1.39 0.07
C -0.01 -1.46 -2.41
C -0.90 3.13 0.32
B 1.02 -0.39 -2.96
H -2.82 4.84 -0.37
H 2.58 -3.32 2.28
H -1.98 -2.18 1.03
H 1.00 -0.72 2.13
H 2.84 0.26 -2.83
N 0.36 2.69 0.32
N -2.01 2.42 0.11

Structure: COc1ncc([Si@](C)(CCCO)[C@@H](Cl)B(O)O)cn1

28
C10H10N6O2
N -0.04 1.55 2.36
H 1.44 1.78 -2.75
H -3.76 -0.80 1.84
H 2.84 1.71 -0.65
N -1.04 -0.59 -0.92
H 0.67 -0.47 -2.80
N -1.42 -1.66 1.19
H -4.99 -1.01 0.55
C 1.20 1.78 0.68
C -1.81 -1.05 0.07
C -0.10 -1.82 1.32
C 0.27 -0.76 -0.75
C 1.11 -0.14 -1.85
N 3.61 -0.91 -1.76
H -3.92 -2.37 1.03
C 1.80 2.04 -0.66
C -4.00 -1.29 0.90
N -0.04 1.92 1.03
O 1.98 1.37 1.67
H 0.22 -2.32 2.22
N 1.09 1.22 2.77
C 0.81 -1.40 0.37
H 1.81 3.12 -0.81
C 1.03 1.40 -1.81
H -0.02 1.67 -1.77
C 2.50 -0.59 -1.81
O -3.11 -0.85 -0.13
H 1.87 -1.54 0.49

Structure: COc1nccc([C@H](C#N)CCc2nnno2)n1

35
C10H15N5O4S
N 1.65 -1.10 0.63
H 4.38 -2.32 -1.49
O -1.30 0.81 3.26
C 0.67 -0.74 1.46
C -0.14 -1.67 2.10
C 0.73 -0.05 -2.97
H -0.91 -1.39 2.80
C -1.92 1.13 0.76
H -3.14 3.04 -1.14
N 1.08 -3.39 0.95
H -0.89 2.63 -0.44
C -3.21 1.96 0.69
C 0.12 -3.00 1.78
O 2.78 -2.81 -0.38
H -2.09 0.05 0.69
H 4.18 -1.31 -0.03
H -3.13 2.89 1.26
C 1.80 -2.40 0.44
S -0.80 1.44 2.09
C 0.32 0.89 -1.87
N -2.97 2.11 -0.77
H 0.90 -1.04 -2.54
H -0.48 -3.78 2.23
N 0.56 0.65 1.61
H -1.66 0.38 -2.15
H 1.66 0.30 -3.40
C 3.67 -1.79 -0.86
H -4.14 1.45 0.95
H -0.03 -0.14 -3.75
N -1.02 0.96 -1.63
H 1.09 1.16 0.90
O -0.46 2.82 2.06
C -1.56 1.78 -0.59
H 3.13 -1.04 -1.43
O 1.13 1.53 -1.21

Structure: COc1nccc(NS(=O)(=O)[C@H]2CN[C@@H]2NC(C)=O)n1

19
C7H6N4OS
H 1.73 -3.83 -0.98
H 0.48 1.37 -2.71
H 0.81 -2.90 -2.19
N -1.31 0.96 2.75
C -0.55 1.05 0.48
N -0.32 -0.93 1.84
C -0.33 1.68 -0.76
C -1.16 1.63 1.63
H -0.63 2.70 -0.94
H 2.38 -2.31 -1.65
S -1.73 3.28 1.56
O 0.86 -2.19 -0.24
C 0.28 0.94 -1.74
C 0.49 -0.93 -0.44
N -0.88 -0.33 2.84
C 1.49 -2.84 -1.34
N 0.69 -0.35 -1.59
H -2.16 3.26 2.83
C -0.14 -0.27 0.67

Structure: COc1nccc2c(S)nnnc12

19
C8H7N3O
H 2.60 1.28 2.47
N 1.34 0.95 0.88
H -0.23 0.80 -3.46
C 1.36 -0.47 2.81
H 1.79 -0.68 3.78
N -1.17 -0.38 -1.37
O 0.23 1.43 -1.54
C -1.60 -1.44 -0.63
H 0.15 2.53 -3.21
C -1.12 -1.78 0.60
C -0.23 0.37 -0.86
N 0.42 -1.27 2.38
H -1.48 -2.63 1.15
H -1.43 1.86 -2.71
C 0.37 0.13 0.42
H -2.38 -2.03 -1.10
C -0.36 1.66 -2.81
C -0.10 -0.97 1.15
C 1.83 0.65 2.07

Structure: COc1nccc2nccnc12

31
C10H16N2O2Si
O -0.84 2.05 0.23
H 2.19 -1.22 -2.67
C 2.46 -2.20 1.22
C -1.95 1.28 0.21
C -0.50 -0.88 -0.06
N 0.67 -0.20 -0.05
C 3.47 0.36 -0.13
N -3.11 1.88 0.33
H 3.43 -2.70 1.15
H 3.29 -2.40 -1.95
H -1.64 3.85 -0.45
C -1.05 3.46 0.37
H -5.15 1.66 0.41
H 2.41 -1.67 2.17
H 1.54 -2.67 -1.89
H 3.41 0.91 0.81
H 4.48 -0.04 -0.22
H 1.68 -2.96 1.21
H -0.05 3.89 0.36
C -4.22 1.12 0.31
C -4.19 -0.25 0.18
C -2.95 -0.87 0.06
O -0.53 -2.10 -0.18
H 3.33 1.07 -0.95
H -1.55 3.68 1.31
Si 2.22 -1.03 -0.20
H -2.85 -1.94 -0.04
H -5.11 -0.82 0.17
C 2.32 -1.91 -1.83
H 0.59 0.80 0.05
C -1.79 -0.12 0.07

Structure: COc1ncccc1C(=O)N[Si](C)(C)C